Calculated deprotonation enthalpies (gas phase, 298.15 K, machine-learned potential, ±2 kJ/mol)

**C=CN1CCN(C(N)=O)CC1**

ion formed: atom | deprotonation enthalpy (kJ/mol)
- C=CN1CCN(C([NH-])=O)CC1: N | 1486

**C=CN1CCN(CN)CC1**

- C=CN1CCN(C[NH-])CC1: N | 1616

**C=CN1CCN(NC(C)=O)CC1**

- C=CN1CCN([N-]C(C)=O)CC1: N | 1467
- C=CN1CCN(NC([CH2-])=O)CC1: C | 1549

**C=CN1CCN(OC(C)=O)CC1**

- C=CN1CCN(OC([CH2-])=O)CC1: C | 1540

**CC(=O)N1CCN(Br)CC1**

- [CH2-]C(=O)N1CCN(Br)CC1: C | 1544